Calculated proton affinities of C#Cc1cncc(C(C)=O)c1 (gas phase, 298.15 K, ±2 kJ/mol)

ion formed,atom,proton affinity (kJ/mol)
C#Cc1c[nH+]cc(C(C)=O)c1,N,913
C#Cc1cncc(C(C)=[OH+])c1,O,828